## Conformers of CN[C@@H]1SC[C@@H]2[C@@H](Cl)C[C@@](C#N)(NOC(C)=O)[C@@]12Cl (computed, isolated molecules, atoms numbered as in the SMILES, hydrogens last, machine-learned potential, ±0.1 kcal/mol)

{"conformer": "1", "shape": "C1-N2-C3-S4 -167°; C9-C10-N13-O14 -66°; C10-N13-O14-C15 -113°; N13-O14-C15-C16 176°; hydrogen bond N13-H···O17 1.95 Å", "relative_energy_kcal_per_mol": 0.00}
{"conformer": "2", "shape": "C1-N2-C3-S4 -73°; C9-C10-N13-O14 -167°; C10-N13-O14-C15 108°; N13-O14-C15-C16 -175°; hydrogen bond N13-H···O17 1.96 Å", "relative_energy_kcal_per_mol": 1.65}
{"conformer": "3", "shape": "C1-N2-C3-S4 -64°; C9-C10-N13-O14 58°; C10-N13-O14-C15 137°; N13-O14-C15-C16 173°; hydrogen bond N13-H···O17 2.04 Å", "relative_energy_kcal_per_mol": 1.92}
{"conformer": "4", "shape": "C1-N2-C3-S4 65°; C9-C10-N13-O14 -167°; C10-N13-O14-C15 108°; N13-O14-C15-C16 -175°; hydrogen bond N13-H···O17 1.97 Å", "relative_energy_kcal_per_mol": 2.49}
{"conformer": "5", "shape": "C1-N2-C3-S4 -65°; C9-C10-N13-O14 -64°; C10-N13-O14-C15 119°; N13-O14-C15-C16 177°; hydrogen bond N13-H···O17 1.96 Å", "relative_energy_kcal_per_mol": 2.51}